# Computed geometry (gas phase, Å, at the energy minimum)

## CO[C@H]1OCC[C@H](C)[C@H]1CCC[C@@H]1CNc2[nH]ncc2C1, C16H27N3O2

48
CO[C@H]1OCC[C@H](C)[C@H]1CCC[C@@H]1CNc2[nH]ncc2C1
H -1.783 1.609 0.960
H 0.090 -4.689 -2.334
H 0.048 2.087 -0.640
H 1.667 2.804 1.820
H 1.319 -4.308 -1.127
H 0.292 -0.066 -0.729
H 1.943 1.371 0.814
N 1.667 6.493 -1.216
C -2.940 -3.296 1.688
H -1.385 -0.522 -0.487
C 1.855 4.397 -0.420
C -0.381 -0.611 -0.065
H 3.425 5.462 -1.371
H -1.628 -4.868 -0.579
C -0.751 -2.896 0.955
H -0.336 6.775 -0.745
H -1.398 3.905 -0.076
H 1.082 -2.156 0.235
H -2.696 -2.892 2.675
C 0.258 -4.201 -1.371
H -0.710 1.915 2.308
H 0.479 -1.002 -2.686
O -0.391 -4.256 0.961
C 0.104 2.430 0.397
H 3.367 3.188 0.132
H -1.140 -2.635 -1.771
H -2.825 -4.380 1.716
C -0.359 0.044 1.311
N 2.488 5.427 -1.020
H 1.827 -2.021 -2.173
N 2.399 3.147 -0.152
H -0.265 -5.919 -0.158
H -0.628 4.148 1.481
C -0.093 -2.719 -1.463
C 0.503 6.099 -0.715
C 1.576 2.396 0.803
H -1.064 -0.466 1.970
H -3.966 -3.042 1.438
C -0.742 1.523 1.287
C 0.784 -2.030 -2.500
O -2.117 -2.715 0.694
H -0.525 -2.566 1.973
C 0.556 4.787 -0.195
C 0.032 -2.083 -0.073
C -0.437 3.867 0.440
C -0.569 -4.885 -0.304
H 0.629 -0.084 1.763
H 0.739 -2.566 -3.449

Rotational constants (GHz): 0.740, 0.114, 0.105

## CO[C@H]1OCC[C@H](C)[C@@H]1CCC[C@H]1CNc2[nH]ncc2C1, C16H27N3O2

48
CO[C@H]1OCC[C@H](C)[C@@H]1CCC[C@H]1CNc2[nH]ncc2C1
H -1.722 -0.079 -2.121
C 1.355 -4.761 0.410
H -2.716 5.783 -3.313
C -2.798 4.753 -3.616
C -2.351 3.599 -2.934
C 0.993 -2.518 0.981
N -3.327 3.107 -4.839
C -2.097 0.941 -2.173
H -0.207 1.900 -2.369
H 2.607 0.711 3.266
H 0.774 -4.631 -0.508
H 1.179 0.420 -0.900
H 3.862 -0.341 3.902
H -0.147 -3.203 3.958
C 3.255 -0.130 3.021
H 0.026 2.374 0.132
C -1.045 1.928 -1.665
H 1.329 0.866 1.547
H 3.155 -2.197 2.519
H 0.745 -0.923 3.868
C 2.457 -1.363 2.624
C 0.673 -2.986 3.277
H -0.800 4.066 -1.525
H -1.410 1.406 0.386
C -1.616 3.353 -1.655
H -3.673 2.644 -5.657
H 0.700 -5.161 1.185
O 1.940 -3.537 0.809
H 0.379 -2.441 0.079
H -0.052 -0.175 1.827
H -0.244 -0.565 -0.627
H -2.981 1.016 -1.526
H -3.167 0.610 -3.914
H 2.515 -1.125 0.489
N -3.390 4.463 -4.768
H 1.949 -1.944 4.644
H 1.344 -3.850 3.254
H 3.925 0.182 2.218
H 2.170 -5.455 0.225
C 0.319 0.285 -0.237
C 1.441 -1.748 3.697
C -2.713 2.566 -3.766
C 0.810 -0.019 1.175
H -2.276 3.469 -0.789
C -0.548 1.537 -0.277
O 0.065 -2.822 1.997
C 1.749 -1.223 1.265
N -2.436 1.217 -3.575

Rotational constants (GHz): 0.740, 0.101, 0.094

## CO[C@H]1OCC[C@@H](C)[C@H]1CCC[C@@H]1CNc2[nH]ncc2C1, C16H27N3O2

48
CO[C@H]1OCC[C@@H](C)[C@H]1CCC[C@@H]1CNc2[nH]ncc2C1
H 2.567 -3.214 -0.934
H -1.303 -0.819 1.334
H 1.252 3.340 -0.136
C 3.736 0.583 0.392
H -0.519 -1.692 -2.330
H 3.987 0.803 1.427
N -3.588 -0.675 2.608
N -3.943 1.600 3.420
C 3.167 -2.646 -1.644
C -2.940 1.421 1.473
H 1.590 -0.530 -2.569
C 1.842 -0.464 -1.505
C -2.127 -0.743 0.619
H -2.979 0.826 -0.593
C -3.064 2.766 1.886
O 0.861 1.701 -1.349
N -3.669 2.883 3.061
C 3.694 -0.910 0.122
H 2.755 -2.809 -2.640
H 3.027 -1.391 0.842
C -2.332 0.742 0.287
C 0.686 -1.045 -0.679
C -0.632 -1.057 -1.446
H 4.176 -3.060 -1.624
H -2.739 3.656 1.373
H 1.781 3.494 -1.828
H -0.840 -0.051 -1.812
H -1.376 1.196 0.019
H 0.049 3.547 -1.431
H -2.699 -1.601 -1.257
C -3.364 -1.317 1.307
H -4.351 1.420 4.317
H 0.916 -2.067 -0.369
H 0.585 -0.461 0.236
H -3.230 -2.384 1.478
H 3.904 -0.681 -1.981
C 3.196 -1.165 -1.297
C -1.808 -1.572 -0.623
H -4.442 -0.993 3.043
C -3.518 0.709 2.498
C 2.050 1.010 -1.180
C 1.003 3.101 -1.168
H -4.227 -1.182 0.642
H 4.690 -1.336 0.258
H 2.830 1.435 -1.837
H 4.487 1.057 -0.254
O 2.470 1.181 0.161
H -1.610 -2.605 -0.317

Rotational constants (GHz): 0.510, 0.164, 0.143